Conformers, calculated (gas phase, atoms numbered as in the SMILES, hydrogens last, ±0.004 eV)

**CC(C)(C)C/C=C\C(=O)CC=O**

| conformer | shape | relative energy (eV) |
| --- | --- | --- |
| 1 | C1-C2-C5-C6 -177°; C2-C5-C6-C7 -108°; C6-C7-C8-O9 15°; C7-C8-C10-C11 -84°; C8-C10-C11-O12 112° | 0.000 |
| 2 | C1-C2-C5-C6 64°; C2-C5-C6-C7 -106°; C6-C7-C8-O9 11°; C7-C8-C10-C11 180°; C8-C10-C11-O12 130° | 0.007 |
| 3 | C1-C2-C5-C6 65°; C2-C5-C6-C7 -106°; C6-C7-C8-O9 11°; C7-C8-C10-C11 120°; C8-C10-C11-O12 -133° | 0.008 |
| 4 | C1-C2-C5-C6 65°; C2-C5-C6-C7 -106°; C6-C7-C8-O9 10°; C7-C8-C10-C11 101°; C8-C10-C11-O12 -123° | 0.010 |

**CC(=O)ON1CC[C@H](Br)C1**

| conformer | shape | relative energy (eV) |
| --- | --- | --- |
| 1 | C1-C2-O4-N5 176°; C2-O4-N5-C6 87° | 0.000 |
| 2 | C1-C2-O4-N5 -180°; C2-O4-N5-C6 -172° | 0.014 |
| 3 | C1-C2-O4-N5 0°; C2-O4-N5-C6 126° | 0.050 |
| 4 | C1-C2-O4-N5 177°; C2-O4-N5-C6 83° | 0.055 |
| 5 | C1-C2-O4-N5 180°; C2-O4-N5-C6 -125° | 0.067 |

**C[C@H]([C@H]1CSCC[C@@H]2NCNC[C@@H]12)[C@H]1NCC[C@H]2NCS[C@H]12**

| conformer | shape | relative energy (eV) |
| --- | --- | --- |
| 1 | C1-C2-C3-C4 59°; C1-C2-C14-N15 -70°; C7 on C8 equatorial; C3 on C13 equatorial; C2 on C14 equatorial; N19 on C18 equatorial; S21 on C22 equatorial | 0.000 |
| 2 | C1-C2-C3-C4 61°; C1-C2-C14-N15 -77°; C7 on C8 equatorial; C3 on C13 equatorial; C2 on C14 equatorial; N19 on C18 equatorial; S21 on C22 equatorial | 0.036 |
| 3 | C1-C2-C3-C4 -38°; C1-C2-C14-N15 -166°; C7 on C8 equatorial; C3 on C13 equatorial; C2 on C14 equatorial; N19 on C18 equatorial; S21 on C22 equatorial | 0.136 |
| 4 | C1-C2-C3-C4 54°; C1-C2-C14-N15 85°; C7 on C8 equatorial; C3 on C13 equatorial; C2 on C14 equatorial; N19 on C18 equatorial; S21 on C22 equatorial | 0.149 |
| 5 | C1-C2-C3-C4 -51°; C1-C2-C14-N15 162°; C7 on C8 equatorial; C3 on C13 equatorial; C2 on C14 equatorial; N19 on C18 equatorial; S21 on C22 equatorial | 0.169 |

**C=C[C@H](OC=N)c1ccc(C#N)cc1**

| conformer | shape | relative energy (eV) |
| --- | --- | --- |
| 1 | C1-C2-C3-O4 0°; C2-C3-O4-C5 159°; C3-O4-C5-N6 -1°; C2-C3-C7-C8 -122° | 0.000 |
| 2 | C1-C2-C3-O4 133°; C2-C3-O4-C5 158°; C3-O4-C5-N6 -1°; C2-C3-C7-C8 -108° | 0.007 |
| 3 | C1-C2-C3-O4 -123°; C2-C3-O4-C5 162°; C3-O4-C5-N6 -1°; C2-C3-C7-C8 -105° | 0.016 |
| 4 | C1-C2-C3-O4 -116°; C2-C3-O4-C5 86°; C3-O4-C5-N6 3°; C2-C3-C7-C8 90° | 0.033 |

**Cc1cccc(C(=O)c2cccc3ccncc23)c1OC(F)(F)F**

| conformer | shape | relative energy (eV) |
| --- | --- | --- |
| 1 | C5-C6-C7-O8 -40°; C6-C7-C9-C10 -35°; C6-C19-O20-C21 -85°; C19-O20-C21-F22 -179° | 0.000 |
| 2 | C5-C6-C7-O8 -37°; C6-C7-C9-C10 137°; C6-C19-O20-C21 -87°; C19-O20-C21-F22 -64° | 0.014 |
| 3 | C5-C6-C7-O8 131°; C6-C7-C9-C10 -38°; C6-C19-O20-C21 -84°; C19-O20-C21-F22 -178° | 0.058 |

**C#C/C=N\CC(N)=O**

| conformer | shape | relative energy (eV) |
| --- | --- | --- |
| 1 | C3-N4-C5-C6 -180°; N4-C5-C6-N7 0°; C5-C6-N7-H13 -179° | 0.000 |
| 2 | C3-N4-C5-C6 -160°; N4-C5-C6-N7 -8°; C5-C6-N7-H13 3° | 0.000 |
| 3 | C3-N4-C5-C6 -88°; N4-C5-C6-N7 -147°; C5-C6-N7-H13 179° | 0.184 |